Effects of one substituent, computed (gas phase)

Length of the C-N bond:

substituent: molecule; length of the C-N bond (Å)
nitro: [N-]=[N+]=NC[N+](=O)[O-]; 1.429
fluoro: [N-]=[N+]=NCF; 1.442
chloro: [N-]=[N+]=NCCl; 1.444
formyl: [N-]=[N+]=NCC=O; 1.453
acetyl: CC(=O)CN=[N+]=[N-]; 1.454
methoxycarbonyl: COC(=O)CN=[N+]=[N-]; 1.455
trifluoromethyl: [N-]=[N+]=NCC(F)(F)F; 1.458
difluoromethyl: [N-]=[N+]=NCC(F)F; 1.464
mercapto: [N-]=[N+]=NCS; 1.464
fluoromethyl: [N-]=[N+]=NCCF; 1.468
chloromethyl: [N-]=[N+]=NCCCl; 1.468
hydroxy: [N-]=[N+]=NCO; 1.468
H: methyl azide (CN=[N+]=[N-]); 1.470
methylthio: CSCN=[N+]=[N-]; 1.470
methoxymethyl: COCCN=[N+]=[N-]; 1.470
methoxy: COCN=[N+]=[N-]; 1.473
benzyl: [N-]=[N+]=NCCc1ccccc1; 1.474
isopropyl: CC(C)CN=[N+]=[N-]; 1.477
hydroxymethyl: [N-]=[N+]=NCCO; 1.477
tert-butyl: CC(C)(C)CN=[N+]=[N-]; 1.477
cyclopropyl: [N-]=[N+]=NCC1CC1; 1.478
aminomethyl: [N-]=[N+]=NCCN; 1.479
ethyl: CCCN=[N+]=[N-]; 1.479
silyl: [N-]=[N+]=NC[SiH3]; 1.479
dimethylphosphino: CP(C)CN=[N+]=[N-]; 1.480
4-pyridyl: [N-]=[N+]=NCc1ccncc1; 1.481
dihydroxyboryl: [N-]=[N+]=NCB(O)O; 1.481
4-nitrophenyl: [N-]=[N+]=NCc1ccc([N+](=O)[O-])cc1; 1.481
4-cyanophenyl: N#Cc1ccc(CN=[N+]=[N-])cc1; 1.481
propynyl: CC#CCN=[N+]=[N-]; 1.481
2-hydroxyethyl: [N-]=[N+]=NCCCO; 1.482
trimethylsilyl: C[Si](C)(C)CN=[N+]=[N-]; 1.483
4-fluorophenyl: [N-]=[N+]=NCc1ccc(F)cc1; 1.484
phenyl: benzyl azide ([N-]=[N+]=NCc1ccccc1); 1.484
2-thienyl: [N-]=[N+]=NCc1cccs1; 1.485
4-methylphenyl: Cc1ccc(CN=[N+]=[N-])cc1; 1.485
2-furyl: [N-]=[N+]=NCc1ccco1; 1.486
4-methoxyphenyl: COc1ccc(CN=[N+]=[N-])cc1; 1.487
4-aminophenyl: [N-]=[N+]=NCc1ccc(N)cc1; 1.489
dimethylamino: CN(C)CN=[N+]=[N-]; 1.507

Length of the C:O bond:

substituent: molecule; length of the C:O bond (Å)
dimethylamino: CN(C)c1cc(C(=O)O)on1; 1.338
amino: Nc1cc(C(=O)O)on1; 1.339
mercapto: O=C(O)c1cc(S)no1; 1.341
cyclopropyl: O=C(O)c1cc(C2CC2)no1; 1.341
methoxy: COc1cc(C(=O)O)on1; 1.341
acetoxy: CC(=O)Oc1cc(C(=O)O)on1; 1.342
methylthio: CSc1cc(C(=O)O)on1; 1.342
isopropyl: CC(C)c1cc(C(=O)O)on1; 1.342
methyl: Cc1cc(C(=O)O)on1; 1.342
ethyl: CCc1cc(C(=O)O)on1; 1.342
tert-butyl: CC(C)(C)c1cc(C(=O)O)on1; 1.342
acetamido: CC(=O)Nc1cc(C(=O)O)on1; 1.342
phenyl: O=C(O)c1cc(-c2ccccc2)no1; 1.343
hydroxy: O=C(O)c1cc(O)no1; 1.343
H: O=C(O)c1ccno1; 1.343
hydroxymethyl: O=C(O)c1cc(CO)no1; 1.343
benzyl: O=C(O)c1cc(Cc2ccccc2)no1; 1.343
bromo: O=C(O)c1cc(Br)no1; 1.344
chloro: O=C(O)c1cc(Cl)no1; 1.344
vinyl: C=Cc1cc(C(=O)O)on1; 1.344
ethynyl: C#Cc1cc(C(=O)O)on1; 1.345
fluoro: O=C(O)c1cc(F)no1; 1.345
aminomethyl: NCc1cc(C(=O)O)on1; 1.345
trifluoromethyl: O=C(O)c1cc(C(F)(F)F)no1; 1.345
cyano: N#Cc1cc(C(=O)O)on1; 1.346
methylsulfonyl: CS(=O)(=O)c1cc(C(=O)O)on1; 1.347
methoxycarbonyl: COC(=O)c1cc(C(=O)O)on1; 1.348
carboxy: O=C(O)c1cc(C(=O)O)on1; 1.349
carbamoyl: NC(=O)c1cc(C(=O)O)on1; 1.349
nitro: O=C(O)c1cc([N+](=O)[O-])no1; 1.350
acetyl: CC(=O)c1cc(C(=O)O)on1; 1.350
formyl: O=Cc1cc(C(=O)O)on1; 1.350

Length of the C=O bond:

substituent: molecule; length of the C=O bond (Å)
nitro: CC#CN(C(=O)O)[N+](=O)[O-]; 1.188
trifluoromethyl: CC#CN(C(=O)O)C(F)(F)F; 1.198
H: CC#CNC(=O)O; 1.200
4-cyanophenyl: CC#CN(C(=O)O)c1ccc(C#N)cc1; 1.203
4-chlorophenyl: CC#CN(C(=O)O)c1ccc(Cl)cc1; 1.204
cyanomethyl: CC#CN(CC#N)C(=O)O; 1.206
dihydroxyboryl: CC#CN(B(O)O)C(=O)O; 1.215